Bond lengths and angles (calculated, isolated molecules, atoms numbered as in the SMILES, hydrogens last)

O=[N+]([O-])N[C@@H]1CCC[C@H]1Cl

| bond | length (Å) |
| --- | --- |
| O1=N2 | 1.219 |
| N2-O3 | 1.217 |
| N2-N4 | 1.383 |
| N4-C5 | 1.463 |
| C5-C6 | 1.536 |
| C6-C7 | 1.548 |
| C7-C8 | 1.536 |
| C8-C9 | 1.518 |
| C9-Cl10 | 1.793 |
| C9-C5 | 1.530 |

| angle | value (degrees) |
| --- | --- |
| O1-N2-O3 | 126.8 |
| O1-N2-N4 | 115.9 |
| O3-N2-N4 | 117.2 |
| N2-N4-C5 | 117.0 |
| N4-C5-C6 | 108.3 |
| N4-C5-C9 | 109.0 |
| C6-C5-C9 | 103.7 |
| C5-C6-C7 | 106.5 |
| C6-C7-C8 | 105.6 |
| C7-C8-C9 | 104.5 |
| C8-C9-Cl10 | 110.4 |
| C8-C9-C5 | 103.7 |
| Cl10-C9-C5 | 107.8 |

O[C@@H]1CCC[C@H]1C(F)(F)F

| bond | length (Å) |
| --- | --- |
| O1-C2 | 1.412 |
| C2-C3 | 1.517 |
| C3-C4 | 1.524 |
| C4-C5 | 1.537 |
| C5-C6 | 1.544 |
| C6-C7 | 1.500 |
| C7-F8 | 1.348 |
| C7-F9 | 1.341 |
| C7-F10 | 1.337 |
| C6-C2 | 1.543 |

| angle | value (degrees) |
| --- | --- |
| O1-C2-C3 | 110.8 |
| O1-C2-C6 | 113.7 |
| C3-C2-C6 | 103.7 |
| C2-C3-C4 | 102.6 |
| C3-C4-C5 | 103.7 |
| C4-C5-C6 | 105.0 |
| C5-C6-C7 | 113.2 |
| C5-C6-C2 | 106.2 |
| C7-C6-C2 | 111.7 |
| C6-C7-F8 | 111.1 |
| C6-C7-F9 | 112.4 |
| C6-C7-F10 | 112.5 |
| F8-C7-F9 | 106.6 |
| F8-C7-F10 | 107.0 |

O[C@@H]1CCC[C@@H]1C1CC1

| bond | length (Å) |
| --- | --- |
| O1-C2 | 1.425 |
| C2-C3 | 1.517 |
| C3-C4 | 1.541 |
| C4-C5 | 1.545 |
| C5-C6 | 1.536 |
| C6-C7 | 1.502 |
| C7-C8 | 1.505 |
| C8-C9 | 1.505 |
| C6-C2 | 1.531 |
| C9-C7 | 1.502 |

| angle | value (degrees) |
| --- | --- |
| O1-C2-C3 | 107.1 |
| O1-C2-C6 | 111.6 |
| C3-C2-C6 | 103.1 |
| C2-C3-C4 | 104.9 |
| C3-C4-C5 | 105.7 |
| C4-C5-C6 | 105.8 |
| C5-C6-C7 | 114.3 |
| C5-C6-C2 | 103.4 |
| C7-C6-C2 | 114.9 |
| C6-C7-C8 | 119.7 |
| C6-C7-C9 | 119.6 |
| C8-C7-C9 | 60.1 |
| C7-C8-C9 | 59.9 |
| C8-C9-C7 | 60.1 |

O[C@@H]1CCC[C@@H]1c1ccccc1

| bond | length (Å) |
| --- | --- |
| O1-C2 | 1.421 |
| C2-C3 | 1.528 |
| C3-C4 | 1.548 |
| C4-C5 | 1.533 |
| C5-C6 | 1.528 |
| C6-C7 | 1.503 |
| C7:C8 | 1.397 |
| C8:C9 | 1.389 |
| C9:C10 | 1.391 |
| C10:C11 | 1.389 |
| C11:C12 | 1.392 |
| C6-C2 | 1.541 |
| C12:C7 | 1.397 |

| angle | value (degrees) |
| --- | --- |
| O1-C2-C3 | 107.2 |
| O1-C2-C6 | 111.5 |
| C3-C2-C6 | 103.9 |
| C2-C3-C4 | 106.3 |
| C3-C4-C5 | 105.4 |
| C4-C5-C6 | 103.1 |
| C5-C6-C7 | 117.9 |
| C5-C6-C2 | 102.1 |
| C7-C6-C2 | 113.9 |
| C6-C7-C8 | 119.6 |
| C6-C7-C12 | 122.2 |
| C8-C7-C12 | 118.1 |
| C7-C8-C9 | 121.2 |
| C8-C9-C10 | 120.0 |